# Reaction thermochemistry, computed (gas phase, 298.15 K, from a machine-learned potential, ±3 kJ/mol)

reaction,type,reaction enthalpy (kJ/mol),ΔG (kJ/mol)
Cc1cnccc1C#N + O ⇌ Cc1cnccc1C(N)=O,addition of water to the C≡N bond,-69.4,-20.8
Cc1cnccc1C=O + C ⇌ C=O + Cc1ccncc1C,exchange of groups with methane,38.2,31.6